Distorted molecules, computed positions (Å) and forces (kJ/mol/Å, ±0.9). Atoms in the order of the SMILES, hydrogens last

COC[C@H](CO)C[N+](=O)[O-]

Energy above the relaxed shape: 428.4 kJ/mol

21
positions, forces
C -0.077 2.493 -0.540 434.9 909.0 240.7
O -0.292 1.396 0.081 -145.7 -458.2 -32.9
C -0.256 0.346 -0.966 464.2 -93.8 647.7
C -0.277 -1.037 -0.097 -657.4 292.5 -807.3
C -1.676 -1.121 0.555 108.0 172.0 137.5
O -1.635 -0.309 1.848 -40.5 -80.8 -278.2
C 0.775 -1.185 0.712 637.8 -357.1 602.8
N 2.092 -1.322 0.026 350.9 30.1 -484.0
O 2.248 -2.368 -0.829 -59.3 396.8 370.7
O 2.952 -0.292 0.025 -338.8 -408.5 45.5
H -0.147 3.436 0.381 32.8 -233.2 -233.5
H 1.010 2.763 -0.987 -174.8 -135.0 95.7
H -0.701 2.947 -1.225 -212.9 -16.2 -174.9
H -0.862 0.517 -1.710 -430.6 35.8 -317.0
H 0.692 0.584 -1.426 89.8 -80.2 -11.5
H -0.284 -1.672 -1.017 13.8 -63.9 115.2
H -1.790 -2.131 0.829 -64.8 -108.4 58.0
H -2.489 -0.778 -0.131 72.6 -24.9 62.8
H -1.492 0.562 1.433 3.6 -9.6 76.7
H 0.999 -0.471 1.480 -45.0 81.0 4.3
H 0.765 -2.185 1.336 -38.8 152.6 -118.4

O=[N+]([O-])c1ccc(COC(=S)CB(O)O)cc1

Energy above the relaxed shape: 117.3 kJ/mol

27
positions, forces
O -5.366 0.122 0.266 -168.1 69.0 -12.9
N -4.609 0.642 1.052 243.8 -184.1 -17.8
O -4.817 1.420 1.961 -36.0 11.6 -39.3
C -3.210 0.051 0.887 -59.4 21.5 -35.3
C -2.219 0.474 1.698 -13.3 165.4 172.1
C -0.947 -0.044 1.538 50.3 295.6 392.5
C -0.661 -0.974 0.659 -52.0 -167.6 -213.2
C 0.681 -1.436 0.481 245.6 -459.7 84.8
O 1.347 -0.672 -0.418 181.0 273.7 -277.5
C 2.684 -0.848 -0.753 -116.4 -28.2 85.6
S 3.587 -2.016 -0.119 22.8 -59.0 35.8
C 3.181 0.177 -1.698 13.9 -162.1 -180.6
B 3.044 1.643 -1.227 52.4 6.1 -47.1
O 2.009 2.057 -0.487 79.2 200.3 11.5
O 4.003 2.492 -1.664 1.4 47.5 30.0
C -1.661 -1.457 -0.170 -106.2 42.6 -80.5
C -2.932 -0.907 -0.093 -212.1 -49.0 -120.3
H -2.444 1.244 2.476 28.5 -78.2 -76.2
H -0.173 0.324 2.264 -62.2 -38.2 -90.5
H 0.709 -2.536 0.016 -13.7 182.0 141.5
H 1.280 -1.406 1.426 -59.7 -45.9 -45.9
H 2.555 0.056 -2.626 24.2 31.5 62.7
H 4.199 -0.149 -2.052 -89.9 61.4 64.0
H 1.388 1.393 -0.321 -131.2 -149.1 40.6
H 3.850 3.378 -1.321 6.9 3.5 -13.3
H -1.436 -2.152 -0.965 2.3 -17.4 11.1
H -3.799 -1.188 -0.799 167.8 26.7 118.2

COC(=O)c1cc(C(C)(C)C)[nH]n1

Energy above the relaxed shape: 491.7 kJ/mol

27
positions, forces
C -4.403 -1.050 2.455 9.6 -168.0 109.1
O -3.320 -0.254 1.837 -184.0 -284.8 -38.9
C -2.474 -1.153 1.100 -10.2 594.7 400.6
O -2.471 -2.276 1.342 -42.7 -503.8 -70.0
C -1.334 -0.330 0.710 -206.7 -113.0 20.5
C -0.281 -0.936 0.131 438.1 654.8 -255.9
C 0.574 0.346 -0.321 -505.5 -168.0 451.6
C 1.855 0.515 -1.049 22.8 -126.3 315.8
C 2.919 1.146 -0.102 -279.2 434.6 -139.5
C 2.405 -0.870 -1.286 -947.2 -147.4 -17.6
C 1.471 1.241 -2.225 446.3 296.9 -432.6
N -0.215 1.398 0.296 90.4 -327.3 -87.2
N -1.397 0.970 0.955 285.4 119.7 -232.6
H -4.183 -1.826 3.324 64.6 200.4 -134.0
H -4.904 -1.774 1.800 36.6 60.8 -67.2
H -5.170 -0.395 2.822 6.0 65.5 7.3
H 0.024 -1.863 -0.175 0.0 -211.9 -34.5
H 2.907 0.623 0.785 53.9 -117.1 175.1
H 3.865 1.394 -0.539 56.5 -56.8 -29.8
H 2.489 2.221 0.164 84.2 -182.2 -24.5
H 3.136 -0.844 -1.851 739.9 29.8 -459.8
H 2.469 -1.474 -0.439 32.7 -69.3 129.8
H 1.606 -1.485 -2.102 174.5 144.8 235.0
H 2.535 1.369 -2.849 -221.0 -29.9 102.4
H 0.874 0.720 -2.935 -83.1 -37.1 -11.9
H 1.227 2.331 -2.173 -36.7 -102.7 57.3
H 0.037 2.361 0.216 -25.3 43.8 31.5

CCC(=O)/C=C/O

Energy above the relaxed shape: 403.5 kJ/mol

15
positions, forces
C 0.466 0.576 -2.457 222.8 -494.5 154.0
C -0.073 0.913 -1.129 842.2 -220.3 323.7
C 0.241 -0.291 -0.070 -116.1 -553.7 -309.2
O 0.525 -1.538 -0.400 14.9 511.1 -21.2
C -0.337 -0.284 1.235 -304.9 1609.0 -819.0
C -0.283 -1.039 2.108 100.6 -1252.4 1294.1
O -0.712 -1.133 3.478 -82.5 418.4 -240.9
H 0.020 -0.329 -3.000 35.9 120.4 119.7
H 1.563 0.329 -2.296 -115.0 20.8 -55.4
H 0.406 1.346 -3.053 -25.6 391.7 -319.1
H -1.000 1.018 -1.137 -803.0 82.3 27.9
H 0.376 1.805 -0.603 -26.8 -59.8 -97.0
H -0.876 0.793 1.519 114.4 -224.1 -71.3
H 0.164 -1.979 1.914 62.2 -91.8 -10.0
H -1.100 -0.177 3.607 80.8 -257.2 23.6